**Computed reaction enthalpies from bond strengths (gas phase, 298.15 K, bond dissociation enthalpies in kJ/mol, ±3 kJ/mol)**

CC(=O)Oc1cc2ccc(C(F)(F)F)cc2o1 + OO → Oc1cc2ccc(C(F)(F)F)cc2o1 + CC(=O)OO; broken C-O in CC(=O)Oc1cc2ccc(C(F)(F)F)cc2o1 449.1, O-O in OO 209.5; formed C-O in Oc1cc2ccc(C(F)(F)F)cc2o1 502.9, O-O in CC(=O)OO 191.6; ΔH 658.6 - 694.5 = -35.9 kJ/mol